**Calculated bond dissociation enthalpies (gas phase, 298.15 K, ±2 kJ/mol)**

**O=C(C=CCC(F)(F)F)CCO**

| bond | radicals formed | bond dissociation enthalpy (kJ/mol) |
| --- | --- | --- |
| C-C | O=[C]CCO + [CH]=CCC(F)(F)F | 407 |
| C-C | [CH]=CC(=O)CCO + [CH2]C(F)(F)F | 433 |
| C-C | [CH2]C=CC(=O)CCO + F[C](F)F | 345 |
| C-F | O=C(C=CC[C](F)F)CCO + [F] | 534 |
| C-C | O=[C]C=CCC(F)(F)F + [CH2]CO | 362 |
| C-C | [CH2]C(=O)C=CCC(F)(F)F + [CH2]O | 347 |
| C-O | [CH2]CC(=O)C=CCC(F)(F)F + [OH] | 403 |
| C-H | O=C([C]=CCC(F)(F)F)CCO + [H] | 460 |
| C-H | O=C(C=[C]CC(F)(F)F)CCO + [H] | 458 |
| C-H | O=C(C=C[CH]C(F)(F)F)CCO + [H] | 364 |
| C-H | O=C([CH]CO)C=CCC(F)(F)F + [H] | 394 |
| C-H | O=C(C=CCC(F)(F)F)C[CH]O + [H] | 399 |
| O-H | [O]CCC(=O)C=CCC(F)(F)F + [H] | 450 |

**COC(=O)OC**

| bond | radicals formed | bond dissociation enthalpy (kJ/mol) |
| --- | --- | --- |
| C-O | [CH3] + COC([O])=O | 368 |
| C-O | C[O] + CO[C]=O | 429 |
| C-H | [CH2]OC(=O)OC + [H] | 418 |